Heats of reaction (calculated, isolated molecules, 298.15 K, ±0.3 to 0.7 kcal/mol)

reaction,heat of reaction (kcal/mol)
BCO = BC=O + [H][H] (hydrogen),24.1
N#Cc1cc(O)[nH]n1 + C (methane) = C#N (hydrogen cyanide) + Cc1cc(O)[nH]n1,5.7
N#Cc1cc(O)[nH]n1 + ClCl (chlorine) = N#Cc1n[nH]c(O)c1Cl + Cl (hydrogen chloride),-25.0
N#Cc1cc(O)[nH]n1 + O (water) = NC(=O)c1cc(O)[nH]n1,-22.7
N#Cc1cc(O)[nH]n1 + O[N+](=O)[O-] (nitric acid) = N#Cc1n[nH]c(O)c1[N+](=O)[O-] + O (water),-29.1
CCC1CC(C#N)CO1 + ClCl (chlorine) = CCC1CC(Cl)(C#N)CO1 + Cl (hydrogen chloride),-25.2
CCC1CC(C#N)CO1 + ClCl (chlorine) = CCC1OCC(C#N)C1Cl + Cl (hydrogen chloride),-27.9
CCC1CC(C#N)CO1 + C (methane) = CC (ethane) + CC1CC(C#N)CO1,2.8
CCC1CC(C#N)CO1 + O (water) = CCC1CC(C(N)=O)CO1,-18.9
C[SiH2]OCBr + N (ammonia) = C[SiH2]OCN + Br (hydrogen bromide),0.0
C[SiH2]OCBr + ClCl (chlorine) = C[SiH2]OC(Cl)Br + Cl (hydrogen chloride),-28.1
C[SiH2]OCBr + Cl (hydrogen chloride) = C[SiH2]OCCl + Br (hydrogen bromide),1.5
C[SiH2]OCBr + ClCl (chlorine) = ClC[SiH2]OCBr + Cl (hydrogen chloride),-23.7
O=C(O)C=CO + Cl (hydrogen chloride) = O=C(O)C(Cl)CO,1.5
O=C(O)C=CO + O (water) = O=C(O)C(O)CO,1.8
O=C(O)C=CO + BrBr (bromine) = O=C(O)C(Br)C(O)Br,-15.0
O=C(O)C=CO + CN (methylamine) = CNC(=O)C=CO + O (water),-7.4
O=C(O)C=CO + C (methane) = CC=CO + O=CO (formic acid),19.2
O=C(O)C=CO + C (methane) = C=CO (vinyl alcohol) + CC(=O)O (acetic acid),12.8
O=C(O)C=CO + Cl (hydrogen chloride) = O=C(O)CC(O)Cl,-6.5
O=C(O)C=CO + Br (hydrogen bromide) = O=C(O)CC(O)Br,-8.0
C1CCC2ONCC2C1 + ClCl (chlorine) = ClC1CCCC2ONCC12 + Cl (hydrogen chloride),-32.4
C1CCC2ONCC2C1 + ClCl (chlorine) = ClC1NOC2CCCCC12 + Cl (hydrogen chloride),-31.3